A relaxed molecule: calculated positions (Å); atoms in the order of the SMILES, hydrogens last

C=NOC(=O)CC

atom x y z
C1 2.295 0.207 2.040
N2 1.299 0.312 1.258
O3 1.206 -0.855 0.473
C4 0.152 -0.852 -0.413
O5 0.042 -1.816 -1.113
C6 -0.762 0.342 -0.421
C7 -1.870 0.177 -1.444
H8 2.472 1.045 2.696
H9 2.933 -0.668 2.055
H10 -1.156 0.474 0.587
H11 -0.160 1.229 -0.612
H12 -1.463 0.055 -2.445
H13 -2.517 1.052 -1.436
H14 -2.473 -0.701 -1.227